# Conformers (calculated, isolated molecules, atoms numbered as in the SMILES, hydrogens last, from a machine-learned potential, ±0.1 kcal/mol)

## C=CC1NCCN1

| conformer | shape | energy above the lowest (kcal/mol) |
| --- | --- | --- |
| 1 | C1-C2-C3-N4 -14° | 0.00 |
| 2 | C1-C2-C3-N4 119° | 1.12 |
| 3 | C1-C2-C3-N4 118° | 1.47 |
| 4 | C1-C2-C3-N4 -121° | 1.80 |
| 5 | C1-C2-C3-N4 -138° | 1.85 |

## C#Cc1nc(C)c(C(F)F)c2ccc(/C=N\O)cc12

| conformer | shape | energy above the lowest (kcal/mol) |
| --- | --- | --- |
| 1 | C5-C7-C8-F9 122°; C13-C14-C15-N16 -180°; C15-N16-O17-H28 180° | 0.00 |
| 2 | C5-C7-C8-F9 48°; C13-C14-C15-N16 -1°; C15-N16-O17-H28 -180° | 1.52 |
| 3 | C5-C7-C8-F9 70°; C13-C14-C15-N16 -176°; C15-N16-O17-H28 179° | 1.60 |